Computed effects of one substituent (isolated molecules, 298.15 K, ±2 kJ/mol)

Bond dissociation enthalpy

{"substituent": "isopropyl", "molecule": "CC(C)c1cc2ccc(C(F)(F)F)cc2o1", "product": "CC(C)c1cc2[c]cc(C(F)(F)F)cc2o1 + [H]", "bond_dissociation_enthalpy_kj_per_mol": 476.1}
{"substituent": "tert-butyl", "molecule": "CC(C)(C)c1cc2ccc(C(F)(F)F)cc2o1", "product": "CC(C)(C)c1cc2[c]cc(C(F)(F)F)cc2o1 + [H]", "bond_dissociation_enthalpy_kj_per_mol": 476.5}
{"substituent": "methyl", "molecule": "Cc1cc2ccc(C(F)(F)F)cc2o1", "product": "Cc1cc2[c]cc(C(F)(F)F)cc2o1 + [H]", "bond_dissociation_enthalpy_kj_per_mol": 476.6}
{"substituent": "H", "molecule": "FC(F)(F)c1ccc2ccoc2c1", "product": "FC(F)(F)c1c[c]c2ccoc2c1 + [H]", "bond_dissociation_enthalpy_kj_per_mol": 477.0}
{"substituent": "chloro", "molecule": "FC(F)(F)c1ccc2cc(Cl)oc2c1", "product": "FC(F)(F)c1c[c]c2cc(Cl)oc2c1 + [H]", "bond_dissociation_enthalpy_kj_per_mol": 478.2}
{"substituent": "acetyl", "molecule": "CC(=O)c1cc2ccc(C(F)(F)F)cc2o1", "product": "CC(=O)c1cc2[c]cc(C(F)(F)F)cc2o1 + [H]", "bond_dissociation_enthalpy_kj_per_mol": 478.5}
{"substituent": "methylsulfonyl", "molecule": "CS(=O)(=O)c1cc2ccc(C(F)(F)F)cc2o1", "product": "CS(=O)(=O)c1cc2[c]cc(C(F)(F)F)cc2o1 + [H]", "bond_dissociation_enthalpy_kj_per_mol": 479.3}
{"substituent": "cyano", "molecule": "N#Cc1cc2ccc(C(F)(F)F)cc2o1", "product": "N#Cc1cc2[c]cc(C(F)(F)F)cc2o1 + [H]", "bond_dissociation_enthalpy_kj_per_mol": 479.3}

Proton affinity

{"substituent": "cyano", "molecule": "N#Cc1ccc(Cl)nc1", "product": "N#Cc1ccc(Cl)[nH+]c1", "proton_affinity_kj_per_mol": 850.3}
{"substituent": "bromo", "molecule": "Clc1ccc(Br)cn1", "product": "Clc1ccc(Br)c[nH+]1", "proton_affinity_kj_per_mol": 883.5}
{"substituent": "ethynyl", "molecule": "C#Cc1ccc(Cl)nc1", "product": "C#Cc1ccc(Cl)[nH+]c1", "proton_affinity_kj_per_mol": 895.2}
{"substituent": "mercapto", "molecule": "Sc1ccc(Cl)nc1", "product": "Sc1ccc(Cl)[nH+]c1", "proton_affinity_kj_per_mol": 898.1}
{"substituent": "methylthio", "molecule": "CSc1ccc(Cl)nc1", "product": "CSc1ccc(Cl)[nH+]c1", "proton_affinity_kj_per_mol": 913.5}
{"substituent": "ethyl", "molecule": "CCc1ccc(Cl)nc1", "product": "CCc1ccc(Cl)[nH+]c1", "proton_affinity_kj_per_mol": 919.2}
{"substituent": "acetamido", "molecule": "CC(=O)Nc1ccc(Cl)nc1", "product": "CC(=O)Nc1ccc(Cl)[nH+]c1", "proton_affinity_kj_per_mol": 922.8}
{"substituent": "cyclopropyl", "molecule": "Clc1ccc(C2CC2)cn1", "product": "Clc1ccc(C2CC2)c[nH+]1", "proton_affinity_kj_per_mol": 923.3}